Computed enthalpies of isomers (gas phase, 298.15 K, ±0.4 kcal/mol):

C4H8N2O3

isomer,ΔH relative to the lowest isomer listed (kcal/mol)
CCC(=O)NC[N+](=O)[O-],72.8
CO/C=N/OC(=O)CN,68.2
NCC(=O)O/N=C/CO,65.7
N/C=N\OC(=O)CCO,51.2
CC(=O)NCC(=O)NO,38.4
NCC(=O)OCC(N)=O,8.9
NCOC(=O)CC(N)=O,2.2
NCNC(=O)CC(=O)O,0.0

C10H13NO3

isomer,ΔH relative to the lowest isomer listed (kcal/mol)
O=C(Cc1ccncc1)[C@@H](O)CCO,31.0
CO[C@@H](N)C(=O)OCc1ccccc1,29.9
CC(=O)N/C=C/C=C/C=C/CC(=O)O,27.0
COc1cccc(NC(=O)CCO)c1,23.3
N[C@@H](O)C(=O)OCCc1ccccc1,16.6
N[C@@](O)(CC(=O)O)Cc1ccccc1,0.0

C17H20N4O

isomer,ΔH relative to the lowest isomer listed (kcal/mol)
O=C(Cc1cnc2cccnc2n1)[C@@H]1CC[C@@H]2CCC[C@H]2N1,5.2
O=C(Cc1cnc2cccnc2n1)[C@@H]1CC[C@@H]2CCC[C@@H]2N1,1.7
O=C(Cc1cnc2cccnc2n1)[C@@H]1CC[C@H]2CCC[C@H]2N1,0.7
O=C(Cc1cnc2cccnc2n1)[C@@H]1CC[C@H]2CCC[C@@H]2N1,0.0